Calculated tautomeric equilibria (isolated molecules, 298.15 K, ±0.5 kcal/mol)

tautomer A: tautomer B, ΔH (A to B) (kcal/mol), ΔG (A to B) (kcal/mol)
CC(O)C=CS: CC(O)CC=S, 0.9, 0.9
CCC1CC=CC(=O)C1: CCC1C=CCC(=O)C1, 3.3, 3.0
CCC1CC=CC(=O)C1: CCC1C=CCC(O)=C1, 11.2, 11.1
CCC1CC=CC(=O)C1: CCC1C=C(O)C=CC1, 12.6, 12.7
CCC1CC=CC(=O)C1: CCC1C=CC=C(O)C1, 11.0, 11.1
O=C(O)CC=CC=NF: OC(O)=CC=CC=NF, 18.9, 18.9
O=C(O)CC=CC=NF: O=C(O)C=CC=CNF, 10.3, 10.5
C=CCC(C)C(=O)OC: C=CCC(C)=C(O)OC, 27.5, 27.1
NC(=O)c1cccc(C(=O)CBr)c1: N=C(O)c1cccc(C(O)=CBr)c1, 19.0, 19.2
NC(=O)c1cccc(C(=O)CBr)c1: N=C(O)c1cccc(C(=O)CBr)c1, 11.8, 12.0
NC(=O)c1cccc(C(=O)CBr)c1: NC(=O)c1cccc(C(O)=CBr)c1, 7.5, 7.4
C#CC(CC#N)C(=O)O: C#CC(CC#N)=C(O)O, 14.8, 14.7
O=C1CCC(CO)O1: OCC1CC=C(O)O1, 24.6, 24.1
NCc1cccc(CCC=O)c1: NCc1cccc(CC=CO)c1, 8.0, 8.1
O=Cc1cc2ccccc2[nH]1: OC=C1C=c2ccccc2=N1, 24.0, 24.2
O=Cc1cc2ccccc2[nH]1: O=CC1C=c2ccccc2=N1, 35.2, 34.6
C#CCC(=O)C(=O)COC(C)=O: C#CC=C(O)C(=O)COC(=C)O, 26.2, 27.7
C#CCC(=O)C(=O)COC(C)=O: C#CCC(=O)C(O)=COC(=C)O, 29.9, 30.8
C#CCC(=O)C(=O)COC(C)=O: C#CCC(=O)C(=O)COC(=C)O, 27.8, 28.0
C#CCC(=O)C(=O)COC(C)=O: C#CC=C(O)C(O)=COC(=C)O, 32.3, 33.4
Cc1ccc2nc(C3CC3)[nH]c2c1: Cc1ccc2[nH]c(C3CC3)nc2c1, 0.1, 0.0
COC(=O)COC(=O)C(O)C(=O)O: COC(=O)COC(=O)C(=O)C(O)O, 19.9, 19.1
COC(=O)COC(=O)C(O)C(=O)O: COC(O)=COC(=O)C(O)=C(O)O, 38.9, 38.8
COC(=O)COC(=O)C(O)C(=O)O: COC(O)=COC(=O)C(O)C(=O)O, 23.7, 24.4